Conformers, calculated (isolated molecules, atoms numbered as in the SMILES, hydrogens last, ±0.004 eV)

CC(=O)[C@H]1NCCC[C@H]1[C@@H](C(=O)C1CC1)[N+](=O)[O-]

conformer: shape | energy above the lowest (eV)
1: C1-C2-C4-N5 48°; C8-C9-C10-C11 -174°; C9-C10-C11-O12 -3°; C10-C11-C13-C14 151°; C9-C10-N16-O17 -58°; C2 on C4 axial; C10 on C9 equatorial | 0.000
2: C1-C2-C4-N5 -164°; C8-C9-C10-C11 179°; C9-C10-C11-O12 -112°; C10-C11-C13-C14 147°; C9-C10-N16-O17 142°; C2 on C4 axial; C10 on C9 equatorial | 0.091
3: C1-C2-C4-N5 143°; C8-C9-C10-C11 -167°; C9-C10-C11-O12 -144°; C10-C11-C13-C14 -144°; C9-C10-N16-O17 -64°; C2 on C4 equatorial; C10 on C9 axial | 0.124
4: C1-C2-C4-N5 109°; C8-C9-C10-C11 -164°; C9-C10-C11-O12 -5°; C10-C11-C13-C14 -149°; C9-C10-N16-O17 -67° | 0.136
5: C1-C2-C4-N5 149°; C8-C9-C10-C11 -148°; C9-C10-C11-O12 0°; C10-C11-C13-C14 143°; C9-C10-N16-O17 109°; hydrogen bond N5-H···O3 2.17 Å | 0.147

CC(=O)[C@H]1NCCC[C@@H]1[C@H](C(=O)C1CC1)[N+](=O)[O-]

1: C1-C2-C4-N5 -30°; C8-C9-C10-C11 154°; C9-C10-C11-O12 -3°; C10-C11-C13-C14 -137°; C9-C10-N16-O17 -108°; C2 on C4 equatorial; C10 on C9 equatorial | 0.000
2: C1-C2-C4-N5 83°; C8-C9-C10-C11 46°; C9-C10-C11-O12 -114°; C10-C11-C13-C14 -142°; C9-C10-N16-O17 42°; C2 on C4 equatorial; C10 on C9 equatorial | 0.022
3: C1-C2-C4-N5 97°; C8-C9-C10-C11 -69°; C9-C10-C11-O12 1°; C10-C11-C13-C14 148°; C9-C10-N16-O17 92°; C2 on C4 equatorial; C10 on C9 equatorial | 0.094